Vibrations, computed (gas phase, harmonic):

**CS/C=C\C=N/P(C)C, C6H12NPS**

Frequencies (harmonic, cm-1): 34, 42, 58, 92, 147, 166, 179, 202, 210, 226, 262, 286, 352, 476, 513, 655, 678, 704, 728, 736, 742, 778, 833, 881, 906, 954, 968, 972, 979, 1001, 1099, 1223, 1310, 1326, 1352, 1367, 1409, 1459, 1466, 1470, 1479, 1481, 1491, 1598, 1646, 3029, 3033, 3053, 3070, 3118, 3124, 3131, 3136, 3146, 3154, 3157, 3173
Zero-point energy: 106.2 kcal/mol
Entropy at 298.15 K (vibrations below 60 cm^-1 counted as 60): 465.7 J/(mol K)
Rotational constants (GHz): 4.063, 0.402, 0.389

**CS/C=C\C=N\P(C)C, C6H12NPS**

Frequencies (harmonic, cm-1): 22, 36, 67, 122, 152, 162, 178, 195, 222, 236, 258, 316, 342, 405, 470, 577, 682, 724, 734, 736, 770, 814, 824, 871, 909, 954, 962, 976, 979, 1002, 1117, 1220, 1308, 1324, 1350, 1364, 1403, 1460, 1465, 1472, 1479, 1482, 1492, 1606, 1651, 3022, 3028, 3033, 3053, 3113, 3122, 3125, 3139, 3146, 3156, 3165, 3195
Zero-point energy: 106.1 kcal/mol
Entropy at 298.15 K (vibrations below 60 cm^-1 counted as 60): 464.4 J/(mol K)
Rotational constants (GHz): 3.126, 0.413, 0.381

**CS/C=C/C=N\[S@@](C)=O, C5H9NOS2**

Frequencies (harmonic, cm-1): 32, 41, 86, 124, 153, 174, 185, 223, 257, 305, 350, 360, 412, 525, 636, 664, 715, 741, 816, 879, 950, 960, 974, 982, 1000, 1002, 1126, 1156, 1250, 1308, 1331, 1362, 1399, 1458, 1466, 1480, 1491, 1601, 1641, 3053, 3054, 3079, 3142, 3148, 3155, 3161, 3174, 3222
Zero-point energy: 85.5 kcal/mol
Entropy at 298.15 K (vibrations below 60 cm^-1 counted as 60): 444.4 J/(mol K)
Rotational constants (GHz): 3.908, 0.408, 0.383